Calculated conformers of NC(=O)C[C@H](S)CO (isolated molecules, atoms numbered as in the SMILES, hydrogens last, machine-learned potential, ±0.1 kcal/mol)

conformer: shape | energy above the lowest (kcal/mol)
1: H9-N1-C2-O3 -173°; N1-C2-C4-C5 -102°; C2-C4-C5-S6 75°; C4-C5-S6-H14 -74°; C4-C5-C7-O8 -46°; hydrogen bond O8-H···O3 2.02 Å | 0.00
2: H9-N1-C2-O3 -162°; N1-C2-C4-C5 -92°; C2-C4-C5-S6 75°; C4-C5-S6-H14 78°; C4-C5-C7-O8 -49°; hydrogen bond O8-H···O3 2.00 Å | 0.89
3: H9-N1-C2-O3 163°; N1-C2-C4-C5 98°; C2-C4-C5-S6 71°; C4-C5-S6-H14 -40°; C4-C5-C7-O8 -52° | 2.19
4: H9-N1-C2-O3 -1°; N1-C2-C4-C5 -160°; C2-C4-C5-S6 -165°; C4-C5-S6-H14 -49°; C4-C5-C7-O8 65° | 2.28
5: H9-N1-C2-O3 -4°; N1-C2-C4-C5 -179°; C2-C4-C5-S6 63°; C4-C5-S6-H14 -62°; C4-C5-C7-O8 -170° | 2.33